**Bond strengths (calculated, isolated molecules, 298.15 K, ±0.5 kcal/mol)**

Cc1ccc(-c2ccccn2)cc1:

| bond | radicals formed | bond dissociation enthalpy (kcal/mol) |
| --- | --- | --- |
| C-C | [CH3] + [c]1ccc(-c2ccccn2)cc1 | 103.5 |
| C-C | Cc1cc[c]cc1 + [c]1ccccn1 | 114.5 |
| C-H | [CH2]c1ccc(-c2ccccn2)cc1 + [H] | 88.5 |
| C-H | Cc1[c]cc(-c2ccccn2)cc1 + [H] | 112.4 |
| C-H | Cc1c[c]c(-c2ccccn2)cc1 + [H] | 114.0 |
| C-H | Cc1ccc(-c2[c]cccn2)cc1 + [H] | 111.5 |
| C-H | Cc1ccc(-c2c[c]ccn2)cc1 + [H] | 111.9 |
| C-H | Cc1ccc(-c2cc[c]cn2)cc1 + [H] | 113.6 |
| C-H | Cc1ccc(-c2ccc[c]n2)cc1 + [H] | 106.8 |

Cc1ccc(-c2cccnc2)cc1:

| bond | radicals formed | bond dissociation enthalpy (kcal/mol) |
| --- | --- | --- |
| C-C | [CH3] + [c]1ccc(-c2cccnc2)cc1 | 103.7 |
| C-C | Cc1cc[c]cc1 + [c]1cccnc1 | 118.7 |
| C-H | [CH2]c1ccc(-c2cccnc2)cc1 + [H] | 89.0 |
| C-H | Cc1[c]cc(-c2cccnc2)cc1 + [H] | 112.6 |
| C-H | Cc1c[c]c(-c2cccnc2)cc1 + [H] | 112.5 |
| C-H | Cc1ccc(-c2[c]ccnc2)cc1 + [H] | 112.0 |
| C-H | Cc1ccc(-c2c[c]cnc2)cc1 + [H] | 113.0 |
| C-H | Cc1ccc(-c2cc[c]nc2)cc1 + [H] | 107.6 |
| C-H | Cc1ccc(-c2[c]nccc2)cc1 + [H] | 106.5 |

Cc1ccc(-c2ncccc2F)cc1:

| bond | radicals formed | bond dissociation enthalpy (kcal/mol) |
| --- | --- | --- |
| C-C | [CH3] + Fc1cccnc1-c1cc[c]cc1 | 103.5 |
| C-C | Cc1cc[c]cc1 + Fc1[c]nccc1 | 114.2 |
| C-F | Cc1ccc(-c2[c]cccn2)cc1 + [F] | 122.7 |
| C-H | [CH2]c1ccc(-c2ncccc2F)cc1 + [H] | 88.7 |
| C-H | Cc1[c]cc(-c2ncccc2F)cc1 + [H] | 112.5 |
| C-H | Cc1c[c]c(-c2ncccc2F)cc1 + [H] | 111.8 |
| C-H | Cc1ccc(-c2n[c]ccc2F)cc1 + [H] | 107.7 |
| C-H | Cc1ccc(-c2nc[c]cc2F)cc1 + [H] | 113.5 |
| C-H | Cc1ccc(-c2ncc[c]c2F)cc1 + [H] | 114.6 |

Cc1cccnc1:

| bond | radicals formed | bond dissociation enthalpy (kcal/mol) |
| --- | --- | --- |
| C-C | [CH3] + [c]1cccnc1 | 103.8 |
| C-H | [CH2]c1cccnc1 + [H] | 89.9 |
| C-H | Cc1[c]ccnc1 + [H] | 111.6 |
| C-H | Cc1c[c]cnc1 + [H] | 112.8 |
| C-H | Cc1cc[c]nc1 + [H] | 107.4 |
| C-H | Cc1[c]nccc1 + [H] | 106.7 |

Cc1cccnc1C=O:

| bond | radicals formed | bond dissociation enthalpy (kcal/mol) |
| --- | --- | --- |
| C-C | [CH3] + O=Cc1[c]cccn1 | 105.3 |
| C-C | Cc1[c]nccc1 + [CH]=O | 92.9 |
| C-H | [CH2]c1cccnc1C=O + [H] | 90.0 |
| C-H | Cc1[c]ccnc1C=O + [H] | 112.4 |
| C-H | Cc1c[c]cnc1C=O + [H] | 113.2 |
| C-H | Cc1cc[c]nc1C=O + [H] | 108.0 |
| C-H | Cc1cccnc1[C]=O + [H] | 93.0 |

Cc1cccnc1CF:

| bond | radicals formed | bond dissociation enthalpy (kcal/mol) |
| --- | --- | --- |
| C-C | [CH3] + FCc1[c]cccn1 | 103.9 |
| C-C | Cc1[c]nccc1 + [CH2]F | 98.8 |
| C-F | [CH2]c1ncccc1C + [F] | 99.5 |
| C-H | [CH2]c1cccnc1CF + [H] | 90.3 |
| C-H | Cc1[c]ccnc1CF + [H] | 112.1 |
| C-H | Cc1c[c]cnc1CF + [H] | 113.2 |
| C-H | Cc1cc[c]nc1CF + [H] | 108.0 |
| C-H | Cc1cccnc1[CH]F + [H] | 89.7 |

Cc1cccnc1F:

| bond | radicals formed | bond dissociation enthalpy (kcal/mol) |
| --- | --- | --- |
| C-C | [CH3] + Fc1[c]cccn1 | 106.3 |
| C-F | Cc1[c]nccc1 + [F] | 126.5 |
| C-H | [CH2]c1cccnc1F + [H] | 90.2 |
| C-H | Cc1[c]ccnc1F + [H] | 112.8 |
| C-H | Cc1c[c]cnc1F + [H] | 114.4 |
| C-H | Cc1cc[c]nc1F + [H] | 109.1 |

Cc1cccnc1N=[N+]=[N-]:

| bond | radicals formed | bond dissociation enthalpy (kcal/mol) |
| --- | --- | --- |
| C-C | [CH3] + [N-]=[N+]=Nc1[c]cccn1 | 106.3 |
| C-N | Cc1[c]nccc1 + [N]=[N+]=[N-] | 88.6 |
| C-H | [CH2]c1cccnc1N=[N+]=[N-] + [H] | 89.8 |
| C-H | Cc1[c]ccnc1N=[N+]=[N-] + [H] | 112.6 |
| C-H | Cc1c[c]cnc1N=[N+]=[N-] + [H] | 114.2 |
| C-H | Cc1cc[c]nc1N=[N+]=[N-] + [H] | 108.7 |